Reaction enthalpies from bond strengths, computed (isolated molecules, 298.15 K, bond dissociation enthalpies in kJ/mol, ±2 kJ/mol):

NC(=O)N1CCN(O)CC1 + O (water) → NC(=O)O + ON1CCNCC1; broken C-N in NC(=O)N1CCN(O)CC1 371.7, O-H in O (water) 496.4; formed C-O in NC(=O)O 457.1, N-H in ON1CCNCC1 396.9; ΔH 868.1 - 854.0 = 14.1 kJ/mol